## Conformers, calculated (isolated molecules, atoms numbered as in the SMILES, hydrogens last, from a machine-learned potential, ±0.004 eV)

### COc1ccc(-c2ccccc2)s1

| conformer | shape | ΔE (eV) |
| --- | --- | --- |
| 1 | C1-O2-C3-C4 1°; C5-C6-C7-C8 -154° | 0.000 |
| 2 | C1-O2-C3-C4 172°; C5-C6-C7-C8 -27° | 0.035 |

### Fc1ccc(C[C@H](F)Cl)cc1

| conformer | shape | ΔE (eV) |
| --- | --- | --- |
| 1 | C4-C5-C6-C7 -95°; C5-C6-C7-F8 -64° | 0.000 |
| 2 | C4-C5-C6-C7 -96°; C5-C6-C7-F8 -171° | 0.003 |

### C#CC/C=C/C(=O)OCC(=C)C

| conformer | shape | ΔE (eV) |
| --- | --- | --- |
| 1 | C2-C3-C4-C5 0°; C4-C5-C6-O7 -1°; C5-C6-O8-C9 -179°; C6-O8-C9-C10 -177°; O8-C9-C10-C11 -122° | 0.000 |
| 2 | C2-C3-C4-C5 -1°; C4-C5-C6-O7 -1°; C5-C6-O8-C9 180°; C6-O8-C9-C10 178°; O8-C9-C10-C11 -1° | 0.010 |
| 3 | C2-C3-C4-C5 0°; C4-C5-C6-O7 1°; C5-C6-O8-C9 177°; C6-O8-C9-C10 -88°; O8-C9-C10-C11 117° | 0.015 |
| 4 | C2-C3-C4-C5 0°; C4-C5-C6-O7 -179°; C5-C6-O8-C9 -179°; C6-O8-C9-C10 -177°; O8-C9-C10-C11 -121° | 0.030 |
| 5 | C2-C3-C4-C5 -124°; C4-C5-C6-O7 1°; C5-C6-O8-C9 180°; C6-O8-C9-C10 -176°; O8-C9-C10-C11 -123° | 0.045 |

### O=C(N[C@H]1CC[C@H]2CCC[C@H]2C1)c1c[nH]cn1

| conformer | shape | ΔE (eV) |
| --- | --- | --- |
| 1 | O1-C2-N3-C4 3°; C2-N3-C4-C5 83°; O1-C2-C13-C14 1°; N3 on C4 equatorial; C8 on C7 axial; C10 on C11 equatorial | 0.000 |
| 2 | O1-C2-N3-C4 0°; C2-N3-C4-C5 -63°; O1-C2-C13-C14 0°; N3 on C4 equatorial; C8 on C7 axial; C10 on C11 equatorial | 0.052 |
| 3 | O1-C2-N3-C4 0°; C2-N3-C4-C5 160°; O1-C2-C13-C14 -2°; N3 on C4 axial; C8 on C7 equatorial; C10 on C11 axial | 0.073 |
| 4 | O1-C2-N3-C4 -4°; C2-N3-C4-C5 151°; O1-C2-C13-C14 -1° | 0.160 |
| 5 | O1-C2-N3-C4 -2°; C2-N3-C4-C5 154°; O1-C2-C13-C14 -1° | 0.173 |